Tautomers, calculated (isolated molecules, 298.15 K, machine-learned potential, ±0.4 kcal/mol):

tautomer A: tautomer B, ΔH (A to B) (kcal/mol), ΔG (A to B) (kcal/mol)
- NCNC(=O)C=[N+]([O-])O: NCNC(=O)C[N+](=O)[O-], -7.3, -7.6
- NCNC(O)=C[N+](=O)[O-]: NCNC(=O)C[N+](=O)[O-], -8.8, -9.6
- NCN=C(O)C=[N+]([O-])O: NCNC(=O)C[N+](=O)[O-], -16.9, -18.5
- NCN=C(O)C[N+](=O)[O-]: NCNC(=O)C[N+](=O)[O-], -12.1, -12.4